## Electron affinities of radicals, calculated (isolated molecules, 298.15 K, ±0.4 kcal/mol)

| radical | anion | electron affinity (kcal/mol) |
| --- | --- | --- |
| N#CC=C[NH] | N#CC=C[NH-] | 55.2 |
| N#CC=CC([NH])=O | N#CC=CC([NH-])=O | 83.4 |
| N#CC=CB([O])O | N#CC=CB([O-])O | 87.8 |